Tautomeric equilibria (calculated, isolated molecules, 298.15 K, ±0.4 to 0.9 kcal/mol):

tautomer A	tautomer B	ΔH (A to B) (kcal/mol)	ΔG (A to B) (kcal/mol)	B at equilibrium (%)
COOC(O)=Cc1ccc(C#N)cc1	COOC(=O)Cc1ccc(C#N)cc1	-17.3	-17.1	>99
C=C(O)OCC1CC1	CC(=O)OCC1CC1	-25.7	-26.1	>99
CC(C)C1=CNC2=CC(=O)C=CC21	CC(C)c1c[nH]c2cc(O)ccc12	-29.2	-29.3	>99
CC(C)C1=CN=C2C=C(O)CC=C12	CC(C)c1c[nH]c2cc(O)ccc12	-27.7	-27.6	>99
CC(C)C1=CN=C2CC(O)=CC=C12	CC(C)c1c[nH]c2cc(O)ccc12	-30.2	-29.9	>99
CC(C)c1c[nH]c2c1=CCC(=O)C=2	CC(C)c1c[nH]c2cc(O)ccc12	-19.4	-18.7	>99
OCC1C=C(O)N(S)CC1	O=C1CC(CO)CCN1S	-17.6	-18.7	>99
COC(O)=CC=Cc1cccc(F)c1	COC(=O)CC=Cc1cccc(F)c1	-18.6	-18.8	>99
N=C1N=CC(C(N)=O)C=N1	NC(=O)c1cnc(N)nc1	-36.0	-35.9	>99
N=C(O)c1cnc(N)nc1	NC(=O)c1cnc(N)nc1	-11.4	-11.7	>99
N=C1N=CC(=C(N)O)C=N1	NC(=O)c1cnc(N)nc1	-43.1	-42.8	>99
N=C(O)c1cnc(=N)[nH]c1	NC(=O)c1cnc(N)nc1	-27.3	-27.6	>99
CC(=CO)c1cccs1	CC(C=O)c1cccs1	-5.6	-5.4	>99
O=[N+]([O-])c1ccc(C(O)=C2CO2)cc1	O=C(c1ccc([N+](=O)[O-])cc1)C1CO1	-16.0	-15.9	>99
CS(=O)(=O)C(O)(C#N)C=[N+]([O-])O	CS(=O)(=O)C(O)(C#N)C[N+](=O)[O-]	-10.8	-10.7	>99
CN(C)c1cc2cc(CO)[nH]c([Si](C)(C)C)c-2c(=NN)c1	CN(C)c1cc(NN)c2c([Si](C)(C)C)nc(CO)cc2c1	-9.3	-8.8	>99
CSC1CCCC(=C(O)O)O1	CSC1CCCC(C(=O)O)O1	-23.5	-22.7	>99
C=C(O)CC(N)CC	CCC(N)CC(C)=O	-10.0	-11.2	>99
CCC(N)C=C(C)O	CCC(N)CC(C)=O	-7.3	-8.4	>99